Deprotonation enthalpies of CSCN(C)C=CN (calculated, gas phase, 298.15 K, machine-learned potential, ±1.9 kJ/mol):

| ion formed | atom | deprotonation enthalpy (kJ/mol) |
| --- | --- | --- |
| CSCN(C)C=C[NH-] | N | 1544.2 |